Calculated isomers of C16H27NO4S2 (gas phase, 298.15 K, from a machine-learned potential, ±0.3 kcal/mol)

| isomer | enthalpy above the lowest of these (kcal/mol) |
| --- | --- |
| CO[C@H]1[C@H]2CC[C@H]2[C@H]2[C@@H]1SCS[C@@]2(O)[C@@H](O)C1(O)CCNCC1 | 0.0 |
| CO[C@H]1[C@H]2CC[C@H]2[C@@H]2[C@@H]1SCS[C@@]2(O)[C@@H](O)C1(O)CCNCC1 | 2.2 |
| CO[C@H]1[C@H]2CC[C@@H]2[C@@H]2[C@H]1SCS[C@]2(O)[C@@H](O)C1(O)CCNCC1 | 17.1 |
| CO[C@H]1[C@H]2CC[C@@H]2[C@H]2[C@@H]1SCS[C@@]2(O)[C@H](O)C1(O)CCNCC1 | 21.8 |